Isomers, calculated (isolated molecules, 298.15 K):

C8H12NP (±0.5 kcal/mol):

isomer                 relative enthalpy (kcal/mol)
CC#C[C@@H](C#N)CP(C)C  52.3
C#CCC[C@@H](C#N)P(C)C  49.8
CP(C)C=C=CCCC#N        47.9
CC#CC[C@@H](C#N)P(C)C  47.7
NCC[P@@H]c1ccccc1      17.2
CC[P@@H]Cc1ccncc1      15.2
C[P@@](CN)c1ccccc1     12.7
Cc1cccnc1P(C)C         9.1
Cc1ccnc(P(C)C)c1       7.4
CP(C)c1cccc(N)c1       4.0
CP(C)c1ccccc1N         2.7
CP(C)Nc1ccccc1         0.0

C10H14OS (±0.5 kcal/mol):

isomer                   relative enthalpy (kcal/mol)
C=C/C=C(/C(=O)SC)C1CCC1  34.1
COC[C@@H](SC)c1ccccc1    11.1
COCSCCc1ccccc1           10.2
CSCCc1cccc(CO)c1         1.2
CS[C@@H](CCO)c1ccccc1    0.0

C6H10O6 (±0.5 kcal/mol):

isomer                     relative enthalpy (kcal/mol)
COC(=O)COC(=O)[C@@H](O)OC  13.7
CC(=O)OCOC(=O)[C@@H](O)CO  0.0

C10H12ClN (±0.2 kcal/mol):

isomer                         relative enthalpy (kcal/mol)
Nc1ccc([C@@H]2C[C@@H]2CCl)cc1  0.2
Nc1ccc([C@@H]2C[C@H]2CCl)cc1   0.0